## Conformers, computed (gas phase, atoms numbered as in the SMILES, hydrogens last, ±0.4 kJ/mol)

### CCC(=S)Oc1ccccc1

| conformer | shape | ΔE (kJ/mol) |
| --- | --- | --- |
| 1 | C1-C2-C3-S4 100°; C2-C3-O5-C6 178°; C3-O5-C6-C7 -92° | 0.00 |
| 2 | C1-C2-C3-S4 0°; C2-C3-O5-C6 0°; C3-O5-C6-C7 -92° | 18.15 |
| 3 | C1-C2-C3-S4 96°; C2-C3-O5-C6 -17°; C3-O5-C6-C7 -72° | 21.41 |

### CS(=O)(=O)[C@H](CC=O)CC1CC1

| conformer | shape | ΔE (kJ/mol) |
| --- | --- | --- |
| 1 | C1-S2-C5-C6 -149°; S2-C5-C6-C7 159°; C5-C6-C7-O8 -7°; S2-C5-C9-C10 -63°; C5-C9-C10-C11 -72° | 0.00 |
| 2 | C1-S2-C5-C6 -65°; S2-C5-C6-C7 92°; C5-C6-C7-O8 -1°; S2-C5-C9-C10 -165°; C5-C9-C10-C11 149° | 0.61 |
| 3 | C1-S2-C5-C6 -118°; S2-C5-C6-C7 72°; C5-C6-C7-O8 15°; S2-C5-C9-C10 -72°; C5-C9-C10-C11 -77° | 2.12 |
| 4 | C1-S2-C5-C6 -80°; S2-C5-C6-C7 88°; C5-C6-C7-O8 2°; S2-C5-C9-C10 70°; C5-C9-C10-C11 -91° | 3.07 |
| 5 | C1-S2-C5-C6 -154°; S2-C5-C6-C7 82°; C5-C6-C7-O8 31°; S2-C5-C9-C10 -167°; C5-C9-C10-C11 151° | 4.03 |